## Isomers, calculated (gas phase, 298.15 K)

### C12H18N2OS (±0.3 kcal/mol)

isomer: enthalpy above the lowest of these (kcal/mol)
c1n[nH]cc1S[C@H]1CCCC[C@@H]2OCC[C@H]21: 1.5
c1n[nH]cc1S[C@H]1CCCC[C@H]2OCC[C@H]21: 0.7
c1n[nH]cc1S[C@H]1CCCC[C@H]2OCC[C@@H]21: 0.3
c1n[nH]cc1S[C@H]1CCCC[C@@H]2OCC[C@@H]21: 0.0

### C12H16F3N3O2 (±0.3 kcal/mol)

OC(O)(N[C@H]1CCC[C@H](C(F)(F)F)C1)c1ccnnc1: 1.3
OC(O)(N[C@H]1CCC[C@@H](C(F)(F)F)C1)c1ccnnc1: 0.0

### C10H15N3O4 (±0.7 kcal/mol)

C=C(OCCCO)c1nn(C(=O)OC)nc1C: 33.8
CC(=O)N[C@]1(Cc2conn2)C[C@H](CO)CO1: 29.8
COC(=O)[C@H]1N[C@H](O)CC[C@H]1Oc1c[nH]cn1: 0.0